Conformers, calculated (gas phase, atoms numbered as in the SMILES, hydrogens last, ±0.1 kcal/mol):

CCOC(=O)[C@@]12CCCC[C@@H](NO)C[C@@]13O[C@H](O)N[C@H]3CNCC2:

conformer  shape                                                                                                                             ΔE (kcal/mol)
1          C1-C2-O3-C4 83°; C2-O3-C4-O5 1°; O3-C4-C6-C7 48°; C10-C11-N12-O13 -66°; C11-N12-O13-H40 -120°                                     0.00
2          C1-C2-O3-C4 178°; C2-O3-C4-O5 1°; O3-C4-C6-C7 60°; C10-C11-N12-O13 179°; C11-N12-O13-H40 127°; hydrogen bond N19-H···O13 2.21 Å   0.33
3          C1-C2-O3-C4 -82°; C2-O3-C4-O5 -1°; O3-C4-C6-C7 62°; C10-C11-N12-O13 178°; C11-N12-O13-H40 127°; hydrogen bond N19-H···O13 2.21 Å  0.50
4          C1-C2-O3-C4 -179°; C2-O3-C4-O5 -5°; O3-C4-C6-C7 127°; C10-C11-N12-O13 -172°; C11-N12-O13-H40 124°                                 5.23
5          C1-C2-O3-C4 84°; C2-O3-C4-O5 -6°; O3-C4-C6-C7 175°; C10-C11-N12-O13 55°; C11-N12-O13-H40 125°                                     5.43

CCOC(=O)[C@@]12CCCC[C@@H](NO)C[C@]13O[C@H](O)N[C@@H]3CNCC2:

conformer  shape                                                                                                                                 ΔE (kcal/mol)
1          C1-C2-O3-C4 -82°; C2-O3-C4-O5 -2°; O3-C4-C6-C7 -92°; C10-C11-N12-O13 -71°; C11-N12-O13-H40 128°; hydrogen bond O18-H···N22 1.88 Å     0.00
2          C1-C2-O3-C4 -129°; C2-O3-C4-O5 1°; O3-C4-C6-C7 75°; C10-C11-N12-O13 -71°; C11-N12-O13-H40 128°; hydrogen bond O18-H···N22 1.88 Å      0.49
3          C1-C2-O3-C4 -177°; C2-O3-C4-O5 1°; O3-C4-C6-C7 78°; C10-C11-N12-O13 -179°; C11-N12-O13-H40 121°; hydrogen bond O18-H···N22 1.91 Å     0.60
4          C1-C2-O3-C4 -82°; C2-O3-C4-O5 -4°; O3-C4-C6-C7 -157°; C10-C11-N12-O13 -161°; C11-N12-O13-H40 -127°; hydrogen bond O18-H···N22 1.85 Å  6.82

CCOC(=O)[C@@]12CCCC[C@H](NO)C[C@@]13O[C@@H](O)N[C@@H]3CNCC2:

conformer  shape                                                                                                                             ΔE (kcal/mol)
1          C1-C2-O3-C4 -82°; C2-O3-C4-O5 4°; O3-C4-C6-C7 -12°; C10-C11-N12-O13 -51°; C11-N12-O13-H40 -133°; hydrogen bond O18-H···O5 2.13 Å  0.00
2          C1-C2-O3-C4 80°; C2-O3-C4-O5 2°; O3-C4-C6-C7 113°; C10-C11-N12-O13 56°; C11-N12-O13-H40 122°; hydrogen bond O18-H···O5 1.98 Å     0.45
3          C1-C2-O3-C4 85°; C2-O3-C4-O5 -2°; O3-C4-C6-C7 156°; C10-C11-N12-O13 71°; C11-N12-O13-H40 -127°                                    0.74
4          C1-C2-O3-C4 83°; C2-O3-C4-O5 1°; O3-C4-C6-C7 44°; C10-C11-N12-O13 -173°; C11-N12-O13-H40 -120°; hydrogen bond O18-H···O5 1.90 Å   0.89
5          C1-C2-O3-C4 83°; C2-O3-C4-O5 2°; O3-C4-C6-C7 -138°; C10-C11-N12-O13 -58°; C11-N12-O13-H40 -129°                                   1.27

O=C(O)n1nnnc1Cl:

conformer  shape                                                                 ΔE (kcal/mol)
1          O1-C2-O3-H10 -180°; O1-C2-N4-N5 179°; hydrogen bond O3-H···N5 2.02 Å  0.00
2          O1-C2-O3-H10 0°; O1-C2-N4-N5 180°                                     1.49
3          O1-C2-O3-H10 0°; O1-C2-N4-N5 1°                                       3.13
4          O1-C2-O3-H10 -180°; O1-C2-N4-N5 0°                                    7.07